Computed positions (bohr), displacements from the relaxed shape (bohr), forces (hartree/bohr, ±0.00018) and work on the way back, half of force times distance (hartree), distorted molecules. Atoms in the order of the SMILES, hydrogens last

## CN(C)C=[N+]=[N-]

Positions:
C1 0.242 2.137 -1.968
N2 -1.128 0.846 0.370
C3 0.599 0.840 2.491
C4 -1.936 -1.779 -0.111
N5 0.286 -3.213 -1.013
N6 1.900 -4.784 -1.387
H7 2.054 1.141 -2.536
H8 -0.944 1.853 -3.399
H9 0.388 3.923 -1.481
H10 2.210 0.099 2.511
H11 -0.670 -0.246 4.218
H12 0.739 2.815 3.158
H13 -3.476 -2.604 -0.510

Displacements:
C1 0.080 0.229 -0.076
N2 -0.103 0.235 0.143
C3 0.110 0.013 -0.026
C4 -0.201 0.126 0.224
N5 0.249 0.322 -0.140
N6 0.177 0.025 -0.072
H7 0.049 0.049 -0.142
H8 0.127 0.046 0.132
H9 -0.062 0.039 -0.087
H10 -0.149 0.156 0.189
H11 -0.166 -0.177 0.142
H12 -0.024 -0.003 0.200
H13 0.178 -0.036 -0.144

Forces:
C1 0.0193 -0.1140 0.0558
N2 0.0127 -0.0251 -0.0436
C3 -0.1909 0.0606 0.0826
C4 0.2173 0.0569 0.0040
N5 0.0042 -0.0659 0.0072
N6 -0.0767 0.0866 0.0179
H7 -0.0154 0.0144 0.0157
H8 -0.0506 -0.0045 -0.0608
H9 0.0157 0.0876 0.0195
H10 0.1378 -0.0712 -0.0178
H11 0.0402 0.0306 -0.0443
H12 0.0033 -0.0076 -0.0027
H13 -0.1167 -0.0486 -0.0336

Work:
C1 0.0144
N2 0.0067
C3 0.0112
C4 0.0178
N5 0.0106
N6 0.0063
H7 0.0011
H8 0.0073
H9 -0.0004
H10 0.0175
H11 0.0092
H12 0.0003
H13 0.0071

Sum of the work: 0.1092 hartree. Energy above the relaxed shape: 0.1147 hartree

## CS/C(O)=C\C(=O)Cc1ccccc1

Positions:
C1 -4.396 2.663 -2.912
S2 -3.225 5.768 -1.726
C3 -1.097 5.377 0.207
O4 -1.220 7.040 2.155
C5 0.810 3.682 0.216
C6 1.632 2.118 -1.905
O7 0.845 2.322 -4.063
C8 3.574 0.104 -1.251
C9 2.281 -2.024 0.135
C10 0.576 -3.574 -1.153
C11 -0.693 -5.497 0.106
C12 -0.280 -5.891 2.674
C13 1.409 -4.355 3.969
C14 2.678 -2.432 2.704
H15 -3.286 2.053 -4.520
H16 -4.115 1.387 -1.325
H17 -6.396 2.763 -3.375
H18 -2.899 7.742 2.199
H19 1.901 3.580 1.943
H20 5.059 0.911 -0.072
H21 4.397 -0.556 -3.016
H22 0.253 -3.261 -3.148
H23 -1.998 -6.691 -0.915
H24 -1.262 -7.390 3.653
H25 1.743 -4.652 5.963
H26 3.995 -1.242 3.720

Displacements:
C1 0.000 0.000 0.000
S2 0.293 -0.053 0.263
C3 0.000 0.000 0.000
O4 0.000 0.000 0.000
C5 0.000 0.000 0.000
C6 0.000 0.000 0.000
O7 0.000 0.000 0.000
C8 0.000 0.000 0.000
C9 0.000 0.000 0.000
C10 0.000 0.000 0.000
C11 0.000 0.000 0.000
C12 0.000 0.000 0.000
C13 0.000 0.000 0.000
C14 0.000 0.000 0.000
H15 0.000 0.000 0.000
H16 0.000 0.000 0.000
H17 0.000 0.000 0.000
H18 0.000 0.000 0.000
H19 0.000 0.000 0.000
H20 0.000 0.000 0.000
H21 0.000 0.000 0.000
H22 0.000 0.000 0.000
H23 0.000 0.000 0.000
H24 0.000 0.000 0.000
H25 0.000 0.000 0.000
H26 0.000 0.000 0.000

Forces:
C1 0.0150 0.0057 0.0119
S2 -0.1349 0.0151 -0.1211
C3 0.0978 -0.0306 0.0869
O4 0.0084 0.0079 0.0125
C5 0.0123 -0.0074 0.0062
C6 -0.0004 0.0034 0.0062
O7 -0.0017 0.0000 -0.0039
C8 0.0007 0.0003 -0.0001
C9 -0.0002 -0.0003 -0.0004
C10 0.0001 -0.0001 0.0005
C11 0.0002 0.0002 0.0001
C12 -0.0001 -0.0002 -0.0001
C13 0.0000 -0.0001 0.0004
C14 0.0002 0.0002 0.0002
H15 0.0012 0.0016 0.0003
H16 -0.0002 -0.0034 -0.0016
H17 0.0017 0.0093 0.0027
H18 0.0001 0.0000 0.0004
H19 0.0001 -0.0014 -0.0003
H20 -0.0001 -0.0001 0.0000
H21 0.0000 -0.0001 0.0001
H22 -0.0001 0.0001 -0.0003
H23 -0.0002 -0.0001 -0.0001
H24 -0.0001 0.0000 0.0000
H25 0.0000 0.0000 -0.0003
H26 0.0000 0.0000 0.0000

Work:
C1 0.0000
S2 0.0361
C3 0.0000
O4 0.0000
C5 0.0000
C6 0.0000
O7 0.0000
C8 0.0000
C9 0.0000
C10 0.0000
C11 0.0000
C12 0.0000
C13 0.0000
C14 0.0000
H15 0.0000
H16 0.0000
H17 0.0000
H18 0.0000
H19 0.0000
H20 0.0000
H21 0.0000
H22 0.0000
H23 0.0000
H24 0.0000
H25 0.0000
H26 0.0000

Sum of the work: 0.0361 hartree. Energy above the relaxed shape: 0.0308 hartree

## CN(C)CC[C@@H](Cl)[N+](=O)[O-]

Positions:
C1 1.837 4.323 -0.499
N2 0.645 2.094 -0.498
C3 -1.798 2.534 -1.509
C4 0.315 0.892 1.658
C5 -0.807 -1.435 1.524
C6 0.695 -3.544 0.313
Cl7 3.910 -4.017 0.905
N8 -0.245 -6.047 -0.490
O9 -2.002 -5.773 -2.498
O10 -0.031 -7.526 0.733
H11 2.673 5.206 -2.174
H12 1.093 6.032 0.901
H13 3.725 3.851 0.160
H14 -3.231 3.960 -0.421
H15 -1.721 3.538 -3.817
H16 -3.320 0.704 -2.102
H17 2.420 0.905 2.472
H18 -1.032 1.884 3.133
H19 -0.754 -2.403 3.757
H20 -2.593 -1.653 0.984
H21 0.789 -2.533 -2.104

Displacements:
C1 -0.156 -0.005 -0.070
N2 0.167 0.046 0.149
C3 0.165 -0.105 0.249
C4 0.105 0.044 -0.151
C5 -0.032 0.411 -0.078
C6 -0.143 -0.138 0.494
Cl7 0.009 -0.109 -0.087
N8 0.248 -0.145 0.103
O9 0.107 0.075 -0.254
O10 -0.041 0.166 -0.017
H11 0.410 0.051 0.120
H12 -0.012 0.277 0.105
H13 -0.113 -0.005 -0.189
H14 -0.143 0.063 0.123
H15 -0.043 -0.033 -0.247
H16 -0.277 -0.219 -0.002
H17 0.351 0.095 -0.225
H18 0.023 -0.045 0.073
H19 0.029 0.337 0.299
H20 0.107 0.220 0.113
H21 -0.193 0.008 -0.074

Forces:
C1 0.0858 0.0996 0.0515
N2 -0.0799 0.0031 -0.1143
C3 -0.1130 0.0162 -0.1141
C4 0.0743 0.0590 0.1355
C5 0.0433 -0.1747 0.1181
C6 0.0423 0.0768 -0.1644
Cl7 0.0048 0.0056 0.0214
N8 -0.1566 0.3851 -0.3005
O9 0.0606 -0.0194 0.0580
O10 0.0563 -0.3932 0.2749
H11 -0.0323 -0.0059 -0.0161
H12 0.0091 -0.0427 -0.0330
H13 0.0082 0.0039 0.0240
H14 0.0413 -0.0298 -0.0137
H15 0.0040 -0.0281 0.0730
H16 0.0558 0.0459 0.0244
H17 -0.0473 -0.0111 0.0004
H18 0.0267 0.0018 -0.0202
H19 -0.0110 0.0370 -0.0491
H20 -0.0736 -0.0002 -0.0257
H21 0.0015 -0.0286 0.0699

Work:
C1 0.0087
N2 0.0151
C3 0.0244
C4 0.0050
C5 0.0412
C6 0.0489
Cl7 0.0012
N8 0.0628
O9 0.0049
O10 0.0361
H11 0.0077
H12 0.0077
H13 0.0027
H14 0.0047
H15 0.0086
H16 0.0128
H17 0.0089
H18 0.0005
H19 0.0013
H20 0.0054
H21 0.0028

Sum of the work: 0.3116 hartree. Energy above the relaxed shape: 0.3208 hartree

## C=C(/C=C/C(C)(C)C)C1CCC1

Positions:
C1 -2.343 -2.054 4.963
C2 -1.112 -1.894 2.791
C3 -0.705 0.861 1.802
C4 0.625 1.541 -0.135
C5 0.909 4.196 -1.415
C6 -0.730 6.165 -0.023
C7 0.057 3.972 -3.908
C8 3.561 5.072 -1.152
C9 0.171 -3.810 1.323
C10 -0.424 -6.748 1.975
C11 -0.156 -7.240 -0.944
C12 -0.868 -4.363 -1.402
H13 -2.451 -4.085 5.682
H14 -3.165 -0.684 5.813
H15 -1.877 2.236 2.806
H16 1.660 -0.018 -1.141
H17 -0.317 6.241 2.227
H18 -2.881 5.650 -0.151
H19 -0.598 8.009 -0.831
H20 0.241 5.977 -4.986
H21 1.067 2.764 -5.216
H22 -2.004 3.665 -4.290
H23 4.382 5.139 0.811
H24 3.976 6.823 -1.966
H25 4.873 3.729 -2.214
H26 2.198 -3.593 1.181
H27 -2.223 -6.935 2.655
H28 0.755 -7.452 3.280
H29 1.487 -7.827 -1.699
H30 -1.521 -8.562 -1.460
H31 0.250 -3.525 -3.032
H32 -2.871 -4.044 -1.604

Displacements:
C1 -0.014 0.082 0.091
C2 -0.075 -0.186 0.059
C3 0.105 -0.021 0.024
C4 0.056 -0.040 0.090
C5 0.084 -0.013 -0.128
C6 0.062 0.029 -0.137
C7 0.035 -0.158 0.161
C8 -0.044 0.076 -0.017
C9 -0.011 -0.009 0.052
C10 -0.079 -0.160 0.013
C11 0.110 -0.018 -0.060
C12 -0.081 0.045 0.033
H13 0.080 -0.076 0.026
H14 0.028 -0.094 -0.080
H15 -0.009 -0.059 -0.014
H16 0.028 -0.170 0.103
H17 -0.075 -0.040 0.134
H18 -0.092 0.009 -0.176
H19 -0.041 0.015 -0.083
H20 -0.037 0.000 -0.039
H21 -0.087 0.003 -0.099
H22 -0.046 0.073 -0.048
H23 0.150 0.047 -0.013
H24 0.104 -0.028 0.033
H25 0.065 0.078 -0.083
H26 -0.025 -0.102 -0.010
H27 0.032 -0.126 -0.040
H28 -0.223 0.086 0.065
H29 -0.141 -0.066 -0.218
H30 0.091 0.042 0.133
H31 0.077 0.014 -0.001
H32 -0.066 -0.021 -0.034

Forces:
C1 0.0484 -0.1499 -0.0451
C2 0.0237 0.0870 -0.0152
C3 -0.0487 -0.0324 0.0474
C4 0.0414 0.0036 -0.0546
C5 -0.0114 -0.0089 0.1060
C6 -0.0430 -0.0280 0.0559
C7 -0.0390 0.0563 -0.1268
C8 0.0598 -0.0459 0.0065
C9 -0.0268 -0.0532 -0.0069
C10 0.0337 0.0671 -0.0697
C11 -0.0713 0.0406 0.0475
C12 0.0455 -0.0157 -0.0157
H13 -0.0059 0.0335 -0.0002
H14 -0.0516 0.0904 0.0569
H15 0.0052 -0.0016 -0.0010
H16 -0.0068 0.0200 0.0065
H17 -0.0051 0.0004 -0.0557
H18 0.0386 0.0062 0.0018
H19 0.0079 0.0129 -0.0044
H20 0.0013 -0.0373 0.0243
H21 0.0065 -0.0101 0.0055
H22 0.0160 -0.0064 0.0166
H23 -0.0181 -0.0035 -0.0158
H24 -0.0033 0.0324 -0.0149
H25 -0.0146 0.0123 0.0126
H26 0.0047 0.0047 0.0037
H27 -0.0514 -0.0052 0.0078
H28 0.0488 -0.0338 0.0415
H29 0.0644 -0.0121 -0.0162
H30 -0.0254 -0.0207 -0.0182
H31 -0.0192 -0.0042 0.0197
H32 -0.0043 0.0011 0.0005

Work:
C1 0.0085
C2 0.0094
C3 0.0016
C4 0.0014
C5 0.0072
C6 0.0056
C7 0.0153
C8 0.0031
C9 -0.0002
C10 0.0072
C11 0.0057
C12 0.0025
H13 0.0015
H14 0.0072
H15 0.0000
H16 0.0015
H17 0.0035
H18 0.0019
H19 -0.0001
H20 0.0005
H21 0.0006
H22 0.0010
H23 0.0013
H24 0.0009
H25 0.0005
H26 0.0003
H27 0.0007
H28 0.0055
H29 0.0024
H30 0.0028
H31 0.0008
H32 -0.0001

Sum of the work: 0.1000 hartree. Energy above the relaxed shape: 0.0993 hartree